# Calculated deprotonation enthalpies (gas phase, 298.15 K, ±0.6 kcal/mol)

## CC(C)C1CCNC1(CN)S(=O)(=O)c1nsnc1C(Cl)=NO

ion formed: atom, deprotonation enthalpy (kcal/mol)
CC(C)C1CCNC1(CN)S(=O)(=O)c1nsnc1C(Cl)=N[O-]: O, 333.2

## CC(C)C1CCNC1C

CC(C)C1CC[N-]C1C: N, 389.3

## CC(C)C1CCNCC1C#N

CC(C)C1CCNC[C-]1C#N: C, 370.5
CC(C)C1CC[N-]CC1C#N: N, 377.1

## CC(C)C1CCNCC1N(N)C=NO

CC(C)C1CCNCC1N(N)C=N[O-]: O, 360.3
CC(C)C1CCNCC1N([NH-])C=NO: N, 371.5
CC(C)C1CC[N-]CC1N(N)C=NO: N, 383.1